Molecules heated until they break, 1.5 ps at each temperature, computed

| SMILES | first breaks at (K) | bonds broken | pieces |
| --- | --- | --- | --- |
| CC(C)(NNc1ccccc1)C1COC(C(C)(C)NNc2ccccc2)COC(C(C)(C)NNc2ccccc2)CO1 | 3200 | 2 C–C, 2 C–H, C–N, 2 C–O and 2 N–N | C7H12NO, C6H7N2, 2 C6H6N, C4H8O, C3H7N and CH2O |
| CC#CC#CNC#CC#CC | 4000 | C–H | C10H6N and H |
| CC(C)(C)c1ccc2c(c1)C1c3ccccc3C2(C(C)(C)C)c2ccc(C(C)(C)C)cc21 | 4000 | 2 C–C and C–H | C31H34, CH3 and H |
| CC(C)(C)C(=O)C1C(C=O)CC1Nc1ccccc1 | 3200 | C–C | C15H18NO2 and CH3 |
| O=C(NO)SC(F)(F)S(=O)(=O)C(=O)NSCl | 2500 | C–S and N–H | C2H3F2NO4S2 and CClNOS |
| P[SiH](P)[Si](P)(P)P | 3200 | P–Si | P4Si2H9 and H2P |
| O=C(OC12CC(Cl)(C1)C2)C12CC(N[SiH2]C34CC(F)(C3)C4)(C1)C2 | 4000 | 9 C–C, C–Cl, 2 C–H and C–O | C10H15FNSi, C4H4Cl, 2 CO (carbon monoxide) and H2 (hydrogen) |
| C1CCC(NNC2CCC2NNC2CCCCC2)CC1 | 4000 | 4 C–C, 2 C–H, 3 C–N and 2 N–H | C6H13N2, C4H6, 2 C3H5, N2 (nitrogen) and 3 H |
| C=CSNc1cc(C=CN[N+](=O)[O-])c2ccc3cc(SSBr)c(C(=O)NC#CF)c4ccc1c2c34 | 2500 | N–N | C23H14BrFN3OS3 and NO2 |
| CC(C)(C)OOC(F)(F)c1cc2ccc3ccc(C(F)(F)OOC(C)(C)C)c4ccc(c1)c2c34 | 2500 | C–C and O–O | C22H17F4O3, C3H6O and CH3 |
| O=C(OP)OOC12CC(c3cc4ccccc4cc3C34CC(OOC(=O)OP)(C3)C4)(C1)C2 | 2500 | 3 C–C, 2 C–O and 2 O–O | C20H18O2, 2 PH2O and 2 CO2 (carbon dioxide) |
| O=COOB1NBNBN1OC(F)(F)F | 3200 | B–N, C–H and O–O | CH4B3F3N3O2, CO2 and H |
| O=C(O)C1CCCC(C(=O)OONO)C1 | 1000 | O–H and O–O | C8H11O4, HNO2 and H |
| S/N=N/P[PH]1=N[PH2]=N[PH](P/N=N/S)=N1 | 1800 | N–P and N–S | P5H8N5S2 and N2 |
| O=C(Oc1ccccc1)c1csc(N=NOOOP)c1 | 1000 | C–N, N–O and O–O | C11H7O2S, PH2O, N2 and O2 |
| NBc1cc(-c2ccccc2)sc1C=CC(=O)NBO | 4000 | B–C, B–H, C~S, C–H and N–H | C13H11BNO2S, BHN and H2 |
| CC(C)(F)SSC1COCCOC(SSC(C)(C)F)CO1 | 3200 | C–O and 2 C–S | C6H10O3 and 2 C3H6FS2 |
| CC(C)(C)C12CC(C3CC(NN)CC(C(=O)N/C=C/OOCl)C3)(C1)C2 | 1000 | N–H and O–O | C18H29N3O2 and HClO |
| COc1cc(N=NSSc2ccccc2)cs1 | 2500 | C–N and N–S | C6H5S2, C5H5OS and N2 |
| CC(C)(N)SNNC1CC12CC2OP | 3200 | 4 C–C, C–H, C–N and N–S | C2H5NS, C2H5OP, C3H2, CH3, H2N2 and H |

---

SMILES	first breaks at (K)	bonds broken	pieces
N#Cc1cc2ccc3cccc4ccc(c1N=[N+]=[N-])c2c34	2500	N=N	C17H8N2 and N2
c1ccc(OOc2ccc(N(c3ccc(OOc4ccccc4)cc3)c3ccc(OOc4ccccc4)cc3)cc2)cc1	1000	O–O	C30H22NO5 and C6H5O
C(#CC12CC3CC(CC(C3)C1)C2)c1cc(NNC2CCCCC2)c(N=NOC23CC(C45CC6CC(CC(C6)C4)C5)(C2)C3)s1	2500	3 C–C, C–N and N–O	C22H29N2S, C13H19, C2H2O and N2
CC(C)(F)[SiH](PN)c1ccccc1	3200	C–F and C–H	C9H14NPSi and HF
BC(=O)C#Cc1c(C23CC(C#C[SiH2]P)(C2)C3)csc1PC12CC(C(C)(C)[N+](=O)[O-])(C1)C2	3200	B–C, C~S, 3 C–C, C–H, C–N and P–H	C21H25BP2SSi, HNO2 and CO (carbon monoxide)
C=CC(=O)B1NB(C(=O)C(C)(C)C(C)(C)C)NBN1Cl	3200	C–C	C7H12B3ClN3O2 and C4H9
C1CCC(C23C4C5C6C4C2C6(C2CCCCC2)C53)CC1	4000	9 C–C and 4 C–H	C15H18, C3H6, C2H3 and H
O=C(O)[Si](C(=O)O)(C(=O)O)[Si](C(=O)O)(C(=O)O)C(=O)O	2500	C–O and C–Si	C5H6O11Si2 and CO (carbon monoxide)
CC(C)(C)ON(C(=O)OS/N=N/C(=O)O)C(C)(C)C#CNNC12CC3CC(CC(C3)C1)C2	1800	C–N and N–S	C20H32N3O3S, CHO2 and N2 (nitrogen)
SC12CC(c3ccc4c(c3)C3c5cc(C67CC(S)(C6)C7)ccc5C4(C45CC(S)(C4)C5)c4cc(C56CC(S)(C5)C6)ccc43)(C1)C2	2500	3 C–C, C–H and C–S	C40H37S3 and HS
FC12C3C4C1C1C2C3C41F	4000	5 C–C	C6H4F2 and C2H2
FC(F)(F)OOCc1ccc2c(c1)C1(COOC(F)(F)F)c3ccc(COOC(F)(F)F)cc3C2(COOC(F)(F)F)c2cc(COOC(F)(F)F)ccc21	2500	C–C, 3 C–H and 2 O–O	C28H17F9O8 and 2 CHF3O

---

SMILES,first breaks at (K),bonds broken,pieces
CC(C)(C)NNN[SiH](NNNC(C)(C)C)NNNC(C)(C)C,3200,"C–H, C–N and 2 N–N","C4H15N5Si, C4H11N2, C4H8, H2N2 and H"
[SiH3]C([SiH3])[SiH3],4000,Si–H,CH9Si3 and H
[N-]=[N+]=N/C=C/CCS(=O)(=O)Cl,3200,C–S,C4H6N3 and SClO2
CC(C)(C)N(C1CCCCC1)C(C)(C)C[SiH2]C1CCCCC1,2500,C–C and C–N,"C13H27NSi, C6H11 and CH3"
O=C(N[N+](=O)[O-])[SiH2][SiH](C(=O)N[N+](=O)[O-])C(=O)N[N+](=O)[O-],2500,"C–N, 3 C–Si and 3 N–N","Si2H4N, 2 CHNO, 3 NO2 and CO"
O=C([SiH3])C12CC(C(=O)[SiH3])(C1)C2,4000,5 C–C and 2 C–Si,"C2H5Si, C3H4, H3Si and 2 CO (carbon monoxide)"
B(P[Si](PBc1ccccc1)(PBc1ccccc1)PBc1ccccc1)c1ccccc1,3200,"B–H, P–H and 2 P–Si","C12H14B2P2Si, C6H8BP and C6H6BP"
[N-]=[N+]=N[SiH2]c1cscc1C(=O)C(=O)OC1CCCCC1,4000,"2 C–C, 2 C–H and C–O","C6H11, C4H4N3SSi, CO2 and CO (carbon monoxide)"
C=C/N=N/NNC(NN/N=N/C=C)NN/N=N/C=C,2500,2 C–N and 2 N–N,"C3H10N8, 2 C2H3 and 2 N2"
N#C/N=N/C#CC1COC(c2ccccc2)COC(NNC2CC2)CO1,2500,2 C–N,C18H21N3O3 and N2 (nitrogen)
c1ccc(C23C4C5C6C4C2(c2ccccc2)C6C53)cc1,4000,4 C–C and 2 C–H,C20H15 and H
[N-]=[N+]=NPC(F)(F)C1CC12CC2C(F)(F)PN=[N+]=[N-],3200,2 C–C and C–P,C7H7F4N3P and PHN3
N#Cc1ccc(NC[PH]2=NP(C=O)(C34CC([N+](=O)[O-])(C3)C4)=NP(BBNBr)(OOO)=N2)cc1,1800,O–O,C14H18B2BrN7O4P3 and HO2
O=C(O[SiH2]S)c1ccc2c(c1)C1(C(=O)O[SiH2]S)c3ccccc3C2(C(=O)O[SiH2]S)c2cc(C(=O)O[SiH2]S)ccc21,none up to 4000,none,C24H22O8S4Si4
O=C(OP)S(=O)(=O)C(=O)OP,2500,2 C–S and 2 O–P,"2 CO2 (carbon dioxide), 2 H2P and SO2 (sulfur dioxide)"
C=CC#CBPc1cscc1Cl,none up to 4000,none,C8H7BClPS
CC(C)(OO[SiH2]Cl)C12CC(C(C)(C)OO[SiH2]Cl)(C1)C2,3200,"4 C–C, C–H, 2 O–O and 2 Si–H","C10H14O2, CH3, 2 SiHClO, H2 and H"
O=CC12CC(N=NNP)(C1)C2,3200,"3 C–C, C–N and N–N","C3H3O, C3H4, PH3N and N2 (nitrogen)"
N#COOBN(C(=O)NN[N+](=O)[O-])C12CC3CC(CC(C3)C1)C2,1800,O–O,C11H18BN4O4 and CNO
O=[N+]([O-])c1sc(S)c([SiH3])c1NC(F)(F)C12CC(O)(C1)C2,2500,"C–C, N=O and N–H",C10H11F2N2O2S2Si and HO

---

SMILES,first breaks at (K),bonds broken,pieces
O=C(ONOP)c1csc(C(=O)ONOP)c1C(=O)ONOP,3200,"C~S, 2 C–C, 2 C–O, 2 N–H, 4 N–O and P–H","C5HNOS, 2 PH2O, HNO, PHO, CO2 and 4 other small pieces"
O=COC(=O)C12CC3CC(C(=O)OC=O)(C1)CC(C(=O)OC=O)(C3)C2,3200,"2 C–C, C–H and 2 C–O","C12H14O3, CHO, 2 CO2, CO (carbon monoxide) and H"
CC(C)([SiH2][SiH2]C#N)P1(C23CC(SSC4CCCCC4)(C2)C3)=N[PH](C23CC(C4CC4)(C2)C3)=N[PH](OC2CC2)=N1,3200,3 C–C and Si–Si,"C24H40N3OP3S2Si, CH2NSi and CH3"
N#CN(C(=O)N[N+](=O)[O-])C(F)F,3200,C–N and N–N,"C2HF2N2, CHNO and NO2"
C=CCc1ccc(C23CC(C(=O)O)(C2)C3)cc1,4000,"3 C~C, 4 C–C, 3 C–H and O–H","C12H13, C2H2, CO2 (carbon dioxide) and H"
C1CCC(NNSOC2CC(OSNNC3CCCCC3)C2)CC1,3200,"C–C, C–H, C–N, 2 C–O, N–N and N–S","C6H12N, C6H11, C4H5, H2N2, HNSO and HSO"
C=CP1(C=C)=NP(C=C)(C=C)=NP(C=C)(C=C)=N1,4000,"C–H, 2 C–P and N=P","C8H12N3P3, C2H4 (ethylene) and C2H2"
FC(F)(F)[SiH2][PH]1=NP([SiH2]C(F)(F)F)([SiH2]C(F)(F)F)=NP([SiH2]C(F)(F)F)([SiH2]C(F)(F)F)=N1,2500,C–F and 2 P–Si,"C3H7F9N3P3Si3, CH2F4Si and CH2F2Si"
[N-]=[N+]=NOC(=O)NC12C3C4C5C3C1(P)C5C42,2500,"3 C–C, C–N, C–O and N=N","C8H9NP, N2, NO and CO (carbon monoxide)"
O=C(OOC1CC1)C(F)(F)NC(F)(F)C(=O)OOC1CC1,1800,"2 C–C, C–H and 2 O–O","C4H2F4NO4, C3H5O, C2H4 and CO (carbon monoxide)"
C=CSSC12CC3CC(C1)CC(C(=O)NC(C)(C)P)(C3)C2,3200,C–S,C14H23NOPS2 and C2H3
FC(F)(F)C(F)(F)CC(F)(F)C(F)(F)F,4000,2 C–C,"C2F5, C2H2F2 and CF3"